Distorted molecules: calculated positions (Å) and forces (eV/Å, ±0.009); atoms in the order of the SMILES, hydrogens last

CN(C)[C@@H]1N[C@H]1Cl:

Energy above the relaxed shape: 3.051 eV

atom x y z Fx Fy Fz
C1 -1.679 0.608 -0.213 -1.528 -3.714 -1.753
N2 -0.422 0.209 0.487 -2.853 0.063 0.769
C3 0.047 1.389 1.189 6.103 -1.697 -8.955
C4 0.439 -0.475 -0.376 3.057 0.508 -1.351
N5 0.165 -1.887 -0.796 3.336 0.726 -3.981
C6 1.452 -1.634 -0.025 -9.053 1.765 5.173
Cl7 2.952 -1.585 -0.448 5.392 -0.258 -2.172
H8 -2.556 0.844 0.449 1.332 0.183 -0.359
H9 -1.606 1.282 -1.102 0.481 0.261 1.039
H10 -2.068 -0.384 -0.784 0.828 1.931 1.410
H11 -0.603 1.756 1.738 -6.075 3.101 5.395
H12 0.987 1.249 1.608 1.418 -0.496 1.232
H13 0.275 2.195 0.330 -0.394 -1.012 1.626
H14 0.964 0.264 -1.091 -0.819 -1.326 0.256
H15 0.639 -1.940 -1.880 -2.167 0.164 3.338
H16 1.194 -1.870 1.069 0.941 -0.199 -1.667

C=C(C)C(=O)C(=O)CF:

Energy above the relaxed shape: 1.189 eV

atom x y z Fx Fy Fz
C1 -1.040 0.770 1.525 0.214 -0.085 -0.361
C2 -0.474 -0.336 1.024 0.710 -0.785 -0.489
C3 -0.397 -1.632 1.772 -0.112 0.047 0.179
C4 0.261 -0.448 -0.345 -10.728 14.204 5.921
O5 0.863 -1.272 -0.677 9.247 -12.682 -4.942
C6 0.030 0.827 -1.292 0.483 -0.615 -0.469
O7 -0.917 1.569 -1.317 0.163 -0.288 0.282
C8 1.160 0.902 -2.299 -0.088 0.303 -0.047
F9 0.986 1.984 -3.115 0.090 0.036 -0.115
H10 -1.472 0.755 2.518 -0.006 -0.045 -0.029
H11 -1.090 1.692 0.969 0.006 0.013 0.022
H12 0.639 -1.946 1.894 0.008 -0.001 0.030
H13 -0.900 -2.424 1.219 -0.023 -0.028 0.006
H14 -0.861 -1.534 2.750 0.012 -0.068 0.031
H15 1.179 -0.009 -2.895 -0.006 -0.014 -0.014
H16 2.114 0.989 -1.776 0.030 0.007 -0.002

CCC(=O)O/N=C\c1ccc(C)cc1:

Energy above the relaxed shape: 0.304 eV

atom x y z Fx Fy Fz
C1 0.048 -3.493 -4.140 -0.024 0.688 0.485
C2 0.599 -2.453 -3.148 -0.648 -0.321 -0.408
C3 -0.466 -2.138 -2.120 1.719 1.132 0.757
O4 -1.552 -2.593 -2.035 -0.992 -0.563 -0.186
O5 -0.131 -1.195 -1.129 0.849 0.031 -0.594
N6 1.217 -0.658 -1.263 -1.010 -0.062 0.726
C7 1.450 0.232 -0.342 -0.883 -1.947 -2.127
C8 0.676 0.813 0.679 -1.637 0.835 2.186
C9 -0.650 0.484 1.081 0.840 0.487 -0.467
C10 -1.273 1.175 2.108 -0.367 0.099 0.374
C11 -0.639 2.189 2.832 1.346 -0.444 -1.156
C12 -1.320 2.887 3.945 0.288 0.199 0.704
C13 0.699 2.497 2.438 -1.673 0.319 1.411
C14 1.307 1.833 1.419 0.577 -0.484 -0.973
H15 -0.836 -3.090 -4.617 -0.256 0.007 -0.040
H16 -0.245 -4.396 -3.610 0.138 -0.084 -0.165
H17 0.760 -3.687 -4.926 0.327 -0.283 -0.064
H18 1.509 -2.783 -2.663 0.049 -0.142 0.274
H19 0.884 -1.525 -3.638 -0.100 0.070 -0.078
H20 2.417 0.590 -0.487 1.595 0.713 0.005
H21 -1.182 -0.258 0.536 -0.287 -0.440 -0.145
H22 -2.303 0.926 2.378 0.331 -0.046 -0.166
H23 -0.612 3.541 4.481 -0.347 -0.432 0.007
H24 -1.807 2.173 4.620 0.347 0.176 0.030
H25 -2.111 3.522 3.592 -0.410 0.373 -0.364
H26 1.215 3.258 3.006 0.162 0.059 -0.119
H27 2.318 2.097 1.133 0.066 0.057 0.094

C=CC/C=C/C=C/C=C/C1CCC1:

Energy above the relaxed shape: 6.515 eV

atom x y z Fx Fy Fz
C1 -5.442 1.241 4.135 -8.050 -2.128 2.112
C2 -4.777 1.456 3.132 7.456 2.895 -8.532
C3 -3.219 2.062 3.235 -1.508 -3.323 -1.405
C4 -2.280 0.902 2.664 -1.342 3.856 0.136
C5 -1.474 1.222 1.633 -0.402 -2.279 -0.324
C6 -0.723 0.208 0.972 1.810 -1.361 0.082
C7 0.264 0.397 -0.011 -11.039 9.134 7.973
C8 0.934 -0.442 -0.497 12.646 -15.820 -9.002
C9 1.850 -0.335 -1.700 -2.757 0.134 3.566
C10 2.775 -1.409 -2.238 -0.338 0.975 -0.392
C11 2.771 -1.619 -3.811 -1.509 2.715 0.315
C12 4.275 -1.753 -3.744 0.717 -1.954 0.766
C13 4.343 -1.000 -2.408 -9.978 3.018 -11.458
H14 -6.543 1.001 4.079 1.235 -0.166 -0.196
H15 -5.174 1.364 5.074 1.785 0.725 4.165
H16 -5.016 1.351 1.981 -0.124 0.058 2.668
H17 -2.962 2.156 4.283 -0.157 0.709 0.137
H18 -3.176 2.971 2.581 0.222 -0.764 0.975
H19 -2.353 -0.055 3.107 0.097 -0.813 0.337
H20 -1.550 2.156 1.148 0.153 1.167 -0.127
H21 -0.745 -0.853 1.329 -0.277 1.061 0.091
H22 0.197 1.277 -0.480 0.169 3.839 -1.471
H23 0.927 -1.567 -0.057 0.022 2.518 -0.799
H24 1.702 0.708 -2.073 0.962 -0.982 -0.497
H25 2.654 -2.417 -1.730 0.133 1.334 -0.369
H26 2.460 -0.585 -4.335 0.659 -2.225 1.138
H27 2.045 -2.373 -4.106 0.529 -0.236 -0.510
H28 4.871 -1.397 -4.523 0.689 0.931 -1.356
H29 4.604 -2.809 -3.659 -0.382 0.377 0.322
H30 4.770 -1.234 -1.694 8.234 -4.141 11.701
H31 4.310 0.052 -2.580 0.347 0.746 -0.051